Binding of pairs of molecules, calculated (isolated molecules, best geometry found, against the relaxed molecules far apart, machine-learned potential, ±0.4 kJ/mol)

pair: interaction energy (kJ/mol); closest contact
- CN(C)C1=CC1 with ethylene, C=C: -10.9; H···H 2.29 Å
- CC#CP(C)C with acetylene, C#C: -13.3; C···H 2.55 Å
- water, O with nitrogen, N#N: -5.1; H···N 2.37 Å